Geometry and vibrations (calculated, isolated molecules, Å, at the energy minimum):

C#CCC(=S)C(F)F, C5H4F2S:

12
C5H4F2S
H 1.62 0.77 -0.98
S -0.92 0.59 -2.24
H -1.95 -1.56 -0.82
C -0.29 -0.15 -0.95
F -1.09 -1.26 0.96
C 0.98 0.28 -0.25
C -0.97 -1.37 -0.38
C 0.42 1.95 1.75
H 0.19 2.62 2.54
F -0.17 -2.45 -0.62
H 1.50 -0.60 0.13
C 0.68 1.19 0.85

Vibrational wavenumbers, cm⁻¹: 39, 50, 115, 223, 231, 297, 315, 409, 459, 592, 651, 663, 679, 822, 942, 964, 1087, 1113, 1174, 1247, 1296, 1324, 1378, 1421, 1474, 2183, 3058, 3119, 3137, 3466
Zero-point energy: 48.5 kcal/mol
Entropy at 298.15 K (vibrations below 60 cm^-1 counted as 60): 386.4 J/(mol K)
Rotational constants (GHz): 1.875, 1.500, 1.002

NC(=O)n1ccnc1/C(CCO)=N\OCO, C8H12N4O4:

28
C8H12N4O4
C 3.04 1.35 0.19
H -1.32 -2.56 -3.15
N -1.08 -0.75 -2.04
O 3.34 2.38 -0.69
H -2.71 0.12 2.30
N 0.79 1.42 -0.02
H 2.64 3.03 -0.61
N 0.46 -1.15 1.81
H 2.88 1.73 1.20
C -0.30 0.85 -0.38
H -2.95 0.04 -0.03
O 1.78 -2.71 0.81
H 0.27 -3.64 -1.17
C -0.89 -2.09 -2.29
C -2.62 0.92 0.52
H -3.47 1.58 0.69
C 0.91 -1.87 0.77
H -0.33 -0.52 1.76
C -1.56 1.66 -0.27
H 0.97 -1.24 2.67
C -0.41 -0.50 -0.93
N 0.20 -1.63 -0.45
O 1.90 0.60 -0.19
H -1.32 2.61 0.19
O -2.04 0.53 1.77
C -0.10 -2.65 -1.33
H -1.95 1.84 -1.28
H 3.86 0.64 0.16

Vibrational wavenumbers, cm⁻¹: 36, 49, 58, 78, 94, 125, 139, 153, 169, 182, 249, 256, 288, 301, 335, 352, 408, 411, 438, 475, 511, 572, 601, 610, 641, 660, 688, 714, 762, 782, 786, 883, 884, 919, 930, 967, 1030, 1061, 1071, 1085, 1101, 1122, 1127, 1139, 1165, 1200, 1233, 1250, 1279, 1310, 1314, 1363, 1379, 1406, 1420, 1441, 1451, 1462, 1465, 1487, 1516, 1532, 1549, 1662, 1685, 1811, 3040, 3049, 3061, 3088, 3127, 3163, 3266, 3296, 3511, 3710, 3828, 3849
Zero-point energy: 138.1 kcal/mol
Entropy at 298.15 K (vibrations below 60 cm^-1 counted as 60): 528.9 J/(mol K)
Rotational constants (GHz): 0.581, 0.490, 0.391